**Computed reaction thermochemistry (gas phase, 298.15 K, ±2 to 5 kJ/mol)**

reaction	heat of reaction (kJ/mol)
C=CC(N=C=O)c1ccc(F)cc1 + chlorine, ClCl ⇌ C=CC(Cl)(N=C=O)c1ccc(F)cc1 + hydrogen chloride, Cl	-117.0
C=CC(N=C=O)c1ccc(F)cc1 + chlorine, ClCl ⇌ C=CC(N=C=O)c1ccc(F)cc1Cl + hydrogen chloride, Cl	-118.5
CC(C)(C)c1cccc(C(=O)O)n1 ⇌ 2-tert-butylpyridine, CC(C)(C)c1ccccn1 + carbon dioxide, O=C=O	-10.2
CC(C)(C)c1cccc(C(=O)O)n1 + methylamine, CN ⇌ CNC(=O)c1cccc(C(C)(C)C)n1 + water, O	-38.5
CC(C)CC=CC(=O)CC#N + water, O ⇌ CC(C)CC(O)CC(=O)CC#N	-35.3
CC(C)CC=CC(=O)CC#N + water, O ⇌ CC(C)CC=CC(=O)CC(N)=O	-84.8
COC(=O)c1ccc(C(C)C)nn1 + methane, C ⇌ propane, CCC + COC(=O)c1ccc(C)nn1	17.0
COC(=O)c1ccc(C(C)C)nn1 + nitric acid, O[N+](=O)[O-] ⇌ COC(=O)c1nnc(C(C)C)cc1[N+](=O)[O-] + water, O	-86.5
O=C(NC1CCC(C=Cc2cccnn2)S1)c1ccccc1 + methane, C ⇌ C=Cc1cccnn1 + CC1CCC(NC(=O)c2ccccc2)S1	25.0
O=C(NC1CCC(C=Cc2cccnn2)S1)c1ccccc1 + hydrogen bromide, Br ⇌ O=C(NC1CCC(CC(Br)c2cccnn2)S1)c1ccccc1	-57.6
CC(C)c1cccnc1-c1ccc(N)cc1 + nitric acid, O[N+](=O)[O-] ⇌ CC(C)c1ccc([N+](=O)[O-])nc1-c1ccc(N)cc1 + water, O	-127.4
CC(C)c1cccnc1-c1ccc(N)cc1 + chlorine, ClCl ⇌ CC(C)c1ccc(Cl)nc1-c1ccc(N)cc1 + hydrogen chloride, Cl	-132.0
C=CC(NC(C)=O)OCC=COC + 1,3-butadiene, C=CC=C ⇌ COC=CCOC(NC(C)=O)C1CC=CCC1	-168.7
C=CC(NC(C)=O)OCC=COC + hydrogen, [H][H] ⇌ CCC(NC(C)=O)OCC=COC	-130.6
FC(F)CO[SiH2]Cl + methane, C ⇌ CCO[SiH2]Cl + FCF	24.4
FC(F)CO[SiH2]Cl + methane, C ⇌ CC(F)F + CO[SiH2]Cl	7.0
C=Cc1ccnc(C(C)C)c1 + chlorine, ClCl ⇌ C=Cc1cc(C(C)C)ncc1Cl + hydrogen chloride, Cl	-118.1
C=Cc1ccnc(C(C)C)c1 + nitric acid, O[N+](=O)[O-] ⇌ C=Cc1cc(C(C)C)ncc1[N+](=O)[O-] + water, O	-108.2
COc1cocc1C(C)=O + hydrogen, [H][H] ⇌ COc1cocc1C(C)O	-50.6
COc1cocc1C(C)=O + chlorine, ClCl ⇌ COc1cocc1C(=O)CCl + hydrogen chloride, Cl	-102.0
CNc1ccccc1N(C)S(=O)(=O)c1cc[nH]c1F + chlorine, ClCl ⇌ CNc1ccccc1N(CCl)S(=O)(=O)c1cc[nH]c1F + hydrogen chloride, Cl	-127.3
CNc1ccccc1N(C)S(=O)(=O)c1cc[nH]c1F + chlorine, ClCl ⇌ CNc1ccccc1N(C)S(=O)(=O)c1c(Cl)c[nH]c1F + hydrogen chloride, Cl	-90.4
c1nc2c3c(oc2nc1OC1CCCNCN1)CCCO3 + chlorine, ClCl ⇌ Clc1nc2c3c(oc2nc1OC1CCCNCN1)CCCO3 + hydrogen chloride, Cl	-117.4
c1nc2c3c(oc2nc1OC1CCCNCN1)CCCO3 + chlorine, ClCl ⇌ ClC1NCCCC(Oc2cnc3c4c(oc3n2)CCCO4)N1 + hydrogen chloride, Cl	-137.5